Conformers (computed, gas phase, atoms numbered as in the SMILES, hydrogens last, from a machine-learned potential, ±0.1 kcal/mol)

CN(C)[C@@H]1CCCC[C@H]1/C=N\C1CCCCC1:

| conformer | shape | energy above the lowest (kcal/mol) |
| --- | --- | --- |
| 1 | C1-N2-C4-C5 53°; C8-C9-C10-N11 -88°; C10-N11-C12-C13 137°; N2 on C4 equatorial; C10 on C9 equatorial; N11 on C12 equatorial | 0.00 |
| 2 | C1-N2-C4-C5 78°; C8-C9-C10-N11 -108°; C10-N11-C12-C13 100°; N2 on C4 equatorial; C10 on C9 equatorial; N11 on C12 equatorial | 1.22 |
| 3 | C1-N2-C4-C5 -152°; C8-C9-C10-N11 -108°; C10-N11-C12-C13 109°; N2 on C4 equatorial; C10 on C9 equatorial; N11 on C12 equatorial | 1.23 |
| 4 | C1-N2-C4-C5 -150°; C8-C9-C10-N11 58°; C10-N11-C12-C13 132°; N2 on C4 equatorial; C10 on C9 equatorial; N11 on C12 equatorial | 4.39 |
| 5 | C1-N2-C4-C5 -72°; C8-C9-C10-N11 -88°; C10-N11-C12-C13 136° | 5.82 |

CN(C)[C@@H]1CCCC[C@@H]1/N=C/c1cnccc1NN:

| conformer | shape | energy above the lowest (kcal/mol) |
| --- | --- | --- |
| 1 | C1-N2-C4-C5 -88°; C8-C9-N10-C11 123°; N10-C11-C12-C13 179°; C16-C17-N18-N19 -8°; C17-N18-N19-H41 -111°; N2 on C4 equatorial; N10 on C9 axial; hydrogen bond N18-H···N10 1.91 Å | 0.00 |
| 2 | C1-N2-C4-C5 -179°; C8-C9-N10-C11 110°; N10-C11-C12-C13 180°; C16-C17-N18-N19 8°; C17-N18-N19-H41 52°; N2 on C4 equatorial; N10 on C9 axial; hydrogen bond N18-H···N10 1.93 Å | 0.10 |
| 3 | C1-N2-C4-C5 178°; C8-C9-N10-C11 107°; N10-C11-C12-C13 179°; C16-C17-N18-N19 11°; C17-N18-N19-H41 -132°; N2 on C4 equatorial; N10 on C9 axial; hydrogen bond N18-H···N10 1.91 Å | 0.12 |
| 4 | C1-N2-C4-C5 54°; C8-C9-N10-C11 113°; N10-C11-C12-C13 -178°; C16-C17-N18-N19 3°; C17-N18-N19-H41 -124°; N2 on C4 equatorial; N10 on C9 axial; hydrogen bond N18-H···N10 1.91 Å | 0.50 |
| 5 | C1-N2-C4-C5 175°; C8-C9-N10-C11 109°; N10-C11-C12-C13 179°; C16-C17-N18-N19 7°; C17-N18-N19-H41 -128°; N2 on C4 axial; N10 on C9 equatorial; hydrogen bond N18-H···N10 1.91 Å | 2.60 |